# Geometry, computed (gas phase, Å, at the energy minimum)

## C=CC(C=C)OC/C=C\OC, C9H14O2

25
C=CC(C=C)OC/C=C\OC C9H14O2
C -2.666 1.666 1.435
H 0.668 -0.784 2.887
H 0.688 0.463 -0.075
H 0.623 -1.423 -2.504
H -0.887 -1.620 0.343
H 0.065 -2.711 1.360
O 1.184 -1.520 0.197
C 2.979 0.352 -2.182
H 4.017 0.606 -2.343
H 2.311 0.422 -3.029
H -3.099 1.735 2.434
H -1.250 0.748 -1.412
O -1.953 0.451 1.276
H -0.970 0.965 3.027
H -2.017 2.525 1.261
C -0.070 -0.713 2.101
H -1.484 -0.255 -2.949
C 2.546 -0.024 -0.981
C 1.125 -0.368 -0.644
C 0.268 -0.642 -1.841
H 3.232 -0.089 -0.145
C -0.968 0.268 2.195
C -0.881 -0.016 -2.085
C 0.001 -1.696 0.975
H -3.463 1.660 0.698

Rotational constants (GHz): 1.596, 0.651, 0.561

## C=CC(C=C)OC/C=C/OC(F)(F)F, C9H11F3O2

25
C=CC(C=C)OC/C=C/OC(F)(F)F C9H11F3O2
H -2.525 1.068 0.145
C 0.138 -1.261 1.469
H 0.961 -2.863 0.422
C 0.554 -0.816 3.697
O -0.957 -0.385 -0.911
C 1.455 0.859 -3.059
H -2.348 2.890 0.438
H -0.637 1.060 -3.199
H 2.313 0.696 -2.418
C 0.338 -1.979 0.375
F 1.182 -1.318 4.742
C -0.741 1.951 -0.531
F -0.733 -0.657 4.011
C -0.283 -1.624 -0.944
C 0.222 0.900 -2.557
C -1.939 1.969 0.050
H -0.163 2.862 -0.630
C -0.088 0.726 -1.098
H 0.481 -1.627 -1.729
H 0.853 0.553 -0.560
H 1.642 0.993 -4.114
F 1.044 0.401 3.449
H -0.472 -0.371 1.507
O 0.729 -1.656 2.663
H -1.027 -2.372 -1.218

Rotational constants (GHz): 1.169, 0.326, 0.299

## C=CC(C=C)OC/C=C\OC(F)(F)F, C9H11F3O2

25
C=CC(C=C)OC/C=C\OC(F)(F)F C9H11F3O2
H 0.148 -0.988 2.589
C -0.520 -0.561 1.855
H 3.825 -2.585 -1.361
C 2.839 -2.337 -0.997
C -1.935 2.595 1.271
H 2.274 -3.099 -0.484
O 0.354 -1.752 -0.048
H -1.508 -0.830 -0.025
C 0.978 -0.673 -0.729
C 2.338 -1.117 -1.179
O -1.886 1.251 1.222
H -0.873 1.303 -2.929
C -0.830 -1.374 0.636
F -0.748 3.151 1.012
H 1.094 0.180 -0.047
F -2.320 3.046 2.467
H -0.056 -0.996 -2.643
H -0.758 1.231 2.986
H -1.305 -2.310 0.925
H -0.091 1.779 -1.324
H 2.910 -0.359 -1.700
C 0.154 -0.229 -1.905
C -0.296 1.014 -2.062
C -0.989 0.655 2.103
F -2.799 3.006 0.367

Rotational constants (GHz): 1.298, 0.349, 0.313